# Bonds broken and formed (calculated, gas phase, 298.15 K, bond dissociation enthalpies in kJ/mol, ±2 kJ/mol)

NC(CBr)Cc1ccccc1 + ClCl (chlorine) → NC(Cl)Cc1ccccc1 + ClCBr; broken C-C in NC(CBr)Cc1ccccc1 352.3, Cl-Cl in ClCl (chlorine) 242.0; formed C-Cl in NC(Cl)Cc1ccccc1 346.9, C-Cl in ClCBr 332.8; ΔH 594.3 - 679.7 = -85.4 kJ/mol

CSc1ccnc(C2CC2)n1 + O (water) → OC1CC1 (hydroxycyclopropane) + CSc1ccncn1; broken C-C in CSc1ccnc(C2CC2)n1 474.4, O-H in O (water) 496.4; formed C-O in OC1CC1 (hydroxycyclopropane) 429.6, C-H in CSc1ccncn1 453.8; ΔH 970.8 - 883.4 = 87.4 kJ/mol